A distorted molecule: calculated positions (Å) and forces (eV/Å, ±0.009); atoms in the order of the SMILES, hydrogens last

**N#Cc1ccc(CBc2cccs2)cc1**

Energy above the relaxed shape: 3.161 eV

atom  x (Å)   y (Å)   z (Å)   Fx (eV/Å)  Fy (eV/Å)  Fz (eV/Å)
N1    2.102   5.203   1.677   -6.149     -9.655     -1.435
C2    1.362   4.040   1.505   14.034     22.050     3.282
C3    0.721   3.034   1.355   -6.868     -10.859    -1.611
C4    1.313   1.789   1.578   -0.108     -1.249     0.020
C5    0.569   0.633   1.403   0.248      0.069      0.080
C6    -0.772  0.692   1.018   -0.092     -0.139     -0.024
C7    -1.560  -0.577  0.792   0.023      0.051      0.065
B8    -1.331  -0.924  -0.728  0.024      -0.029     -0.034
C9    -0.358  -1.993  -1.207  -0.034     0.027      0.020
C10   -0.020  -2.299  -2.515  0.014      -0.015     0.000
C11   0.923   -3.341  -2.634  -0.001     0.007      -0.026
C12   1.302   -3.829  -1.407  0.010      -0.017     0.036
S13   0.514   -3.026  -0.133  0.014      -0.009     -0.016
C14   -1.348  1.944   0.789   -0.017     0.245      -0.017
C15   -0.614  3.108   0.957   -1.095     -0.615     -0.290
H16   2.347   1.737   1.887   -0.030     0.066      -0.018
H17   1.032   -0.331  1.573   -0.011     0.012      -0.007
H18   -1.208  -1.354  1.472   0.000      0.008      -0.020
H19   -2.614  -0.388  0.999   0.008      0.001      -0.009
H20   -1.891  -0.274  -1.558  -0.004     0.009      -0.006
H21   -0.450  -1.771  -3.353  -0.006     0.007      -0.004
H22   1.308   -3.717  -3.568  -0.004     0.004      0.011
H23   2.004   -4.622  -1.204  -0.013     0.014      -0.005
H24   -2.384  2.003   0.483   -0.005     0.001      -0.004
H25   -1.069  4.073   0.787   0.060      0.019      0.013

Bond to hydrogen, length, relaxed length, force on H away from its neighbour:
C4–H16 1.080 1.080 -0.037
C5–H17 1.083 1.083 -0.016
C7–H18 1.091 1.091 -0.018
C7–H19 1.091 1.091 -0.009
B8–H20 1.194 1.194 0.011
C10–H21 1.080 1.080 0.009
C11–H22 1.078 1.078 -0.012
C12–H23 1.078 1.078 -0.020
C14–H24 1.082 1.082 0.006
C15–H25 1.080 1.080 -0.010